**Enthalpies of isomers of C10H20Si (computed, gas phase, 298.15 K, machine-learned potential, ±0.2 kcal/mol)**

isomer	relative enthalpy (kcal/mol)
C[Si](C)(C)[C@@H]1C[C@H]1C1CCC1	0.0
C[Si](C)(C)[C@@H]1C[C@@H]1C1CCC1	1.6